Enthalpies of isomers, computed (gas phase, 298.15 K)

C17H30FN3O3 (±0.3 kcal/mol)

isomer: ΔH relative to the lowest isomer listed (kcal/mol)
CN[C@]1(F)N[C@H](C)C[C@H]2[C@@H](O)C[C@]21CC(=O)[C@@H]1[C@@H](C)[C@H](C)O[C@H]1N: 0.0
CN[C@]1(F)N[C@H](C)C[C@@H]2[C@H](O)C[C@@]21CC(=O)[C@@H]1[C@@H](C)[C@@H](C)O[C@H]1N: 1.5
CN[C@]1(F)N[C@H](C)C[C@@H]2[C@@H](O)C[C@]21CC(=O)[C@@H]1[C@@H](C)[C@H](C)O[C@H]1N: 7.0
CN[C@]1(F)N[C@H](C)C[C@@H]2[C@@H](O)C[C@]21CC(=O)[C@H]1[C@H](C)[C@H](C)O[C@H]1N: 11.1

C13H19F3N2 (±0.3 kcal/mol)

C[C@H](CNc1ccc[nH]1)[C@@H]1CC[C@H](C(F)(F)F)C1: 0.0
C[C@H](CNc1ccc[nH]1)[C@H]1CC[C@@H](C(F)(F)F)C1: 0.0
C[C@H](CNc1ccc[nH]1)[C@@H]1CC[C@@H](C(F)(F)F)C1: 0.1
C[C@H](CNc1ccc[nH]1)[C@H]1CC[C@H](C(F)(F)F)C1: 0.3

C11H10F3NO3 (±0.8 kcal/mol)

CC(=O)OCNC(=O)c1cccc(C(F)(F)F)c1: 0.0
NC(=O)COC(=O)Cc1ccc(C(F)(F)F)cc1: 0.7
CC(=O)OCC(=O)Nc1cccc(C(F)(F)F)c1: 3.3
Nc1ccc(CC(=O)OC(=O)CC(F)(F)F)cc1: 6.0
N=C(CC(=O)O)OCc1ccc(C(F)(F)F)cc1: 13.3
Nc1ccc(/C(O)=C/C(=O)COC(F)(F)F)cc1: 19.0
Nc1ccc(COC(=O)/C=C/OC(F)(F)F)cc1: 27.7
COc1ccc([C@H]2C(=O)N[C@@H]2OC(F)(F)F)cc1: 35.7
O=N[C@H](CCC(=O)O)c1ccc(C(F)(F)F)cc1: 56.4
CC(=O)O[C@H](Cc1ccc(C(F)(F)F)cc1)N=O: 62.1
COC(=O)[C@H](Cc1ccc(C(F)(F)F)cc1)N=O: 69.6
O=CC[C@H](C[N+](=O)[O-])c1ccc(C(F)(F)F)cc1: 85.5